Relaxed molecules, calculated positions (Å). Atoms in the order of the SMILES, hydrogens last

Positions:
C1 0.242 0.942 -3.092
O2 1.636 0.845 -2.867
C3 1.924 0.253 -1.627
C4 1.810 1.219 -0.464
N5 1.737 2.482 -0.596
C6 1.757 0.592 0.902
C7 0.417 -0.063 1.139
C8 -0.755 0.690 1.073
C9 -1.997 0.104 1.271
C10 -2.102 -1.262 1.545
N11 -3.355 -1.865 1.684
C12 -0.934 -2.020 1.613
C13 0.304 -1.424 1.410
H14 -0.253 1.519 -2.307
H15 0.107 1.442 -4.047
H16 -0.211 -0.052 -3.136
H17 2.953 -0.110 -1.674
H18 1.274 -0.611 -1.444
H19 1.768 2.710 -1.592
H20 2.545 -0.160 0.993
H21 1.946 1.374 1.636
H22 -0.693 1.750 0.860
H23 -2.895 0.707 1.211
H24 -4.080 -1.240 1.993
H25 -3.347 -2.708 2.234
H26 -0.997 -3.082 1.817
H27 1.198 -2.032 1.466

Bonds of each atom but hydrogen, with their lengths:
C1: O2 1.415, H14 1.093, H15 1.086, H16 1.093
O2: C1 1.415, C3 1.404
C3: O2 1.404, C4 1.516, H17 1.092, H18 1.097
C4: C3 1.516, N5 1.272, C6 1.504
N5: C4 1.272, H19 1.022
C6: C4 1.504, C7 1.510, H20 1.093, H21 1.089
C7: C6 1.510, C8 1.395, C13 1.392
C8: C7 1.395, C9 1.388, H22 1.083
C9: C8 1.388, C10 1.397, H23 1.083
C10: C9 1.397, N11 1.397, C12 1.394
N11: C10 1.397, H24 1.006, H25 1.007
C12: C10 1.394, C13 1.389, H26 1.083
C13: C7 1.392, C12 1.389, H27 1.083

Double bond: C4=N5
Aromatic bonds: C7:C8, C7:C13, C8:C9, C9:C10, C10:C12, C12:C13

SMILES: COCC(=N)Cc1ccc(N)cc1

Positions:
C1 -2.004 1.946 -2.974
C2 -1.144 2.443 -2.289
C3 -0.066 2.994 -1.461
C4 0.570 1.994 -0.524
C5 0.869 0.721 -0.816
O6 0.606 0.119 -2.011
C7 1.494 -0.237 0.140
Si8 0.214 -1.280 1.061
C9 -0.639 -0.188 2.314
C10 -1.044 -1.966 -0.134
C11 1.111 -2.668 1.933
H12 -2.773 1.525 -3.572
H13 -0.478 3.817 -0.877
H14 0.681 3.436 -2.125
H15 0.840 2.351 0.458
H16 -0.008 0.664 -2.520
H17 2.089 0.303 0.878
H18 2.169 -0.894 -0.413
H19 0.067 0.187 3.057
H20 -1.419 -0.737 2.843
H21 -1.104 0.670 1.826
H22 -1.772 -2.586 0.392
H23 -1.582 -1.159 -0.633
H24 -0.570 -2.572 -0.905
H25 1.607 -3.326 1.218
H26 0.418 -3.275 2.519
H27 1.870 -2.280 2.614

Bonds of each atom but hydrogen, with their lengths:
C1: C2 1.207, H12 1.061
C2: C1 1.207, C3 1.467
C3: C2 1.467, C4 1.511, H13 1.090, H14 1.093
C4: C3 1.511, C5 1.340, H15 1.079
C5: C4 1.340, O6 1.364, C7 1.491
O6: C5 1.364, H16 0.966
C7: C5 1.491, Si8 1.891, H17 1.091, H18 1.092
Si8: C7 1.891, C9 1.868, C10 1.866, C11 1.869
C9: Si8 1.868, H19 1.091, H20 1.091, H21 1.091
C10: Si8 1.866, H22 1.091, H23 1.091, H24 1.089
C11: Si8 1.869, H25 1.091, H26 1.092, H27 1.091

Double bond: C4=C5
Triple bond: C1#C2

SMILES: C#CC/C=C(\O)C[Si](C)(C)C

Positions:
C1 1.847 1.267 -1.822
C2 1.634 0.253 -0.744
O3 2.321 -0.719 -0.544
O4 0.553 0.550 0.004
C5 0.222 -0.476 0.961
O6 1.149 -0.532 1.988
C7 -1.091 -0.084 1.562
C8 -2.287 -0.206 0.980
C9 -2.470 -0.760 -0.371
O10 -1.657 -1.158 -1.137
F11 -3.779 -0.781 -0.696
H12 1.026 1.201 -2.534
H13 1.838 2.267 -1.396
H14 2.789 1.073 -2.322
H15 0.167 -1.415 0.413
H16 1.947 -0.915 1.607
H17 -1.026 0.330 2.559
H18 -3.184 0.105 1.493

Bonds of each atom but hydrogen, with their lengths:
C1: C2 1.495, H12 1.089, H13 1.087, H14 1.084
C2: C1 1.495, O3 1.207, O4 1.348
O3: C2 1.207
O4: C2 1.348, C5 1.442
C5: O4 1.442, O6 1.385, C7 1.496, H15 1.089
O6: C5 1.385, H16 0.964
C7: C5 1.496, C8 1.336, H17 1.081
C8: C7 1.336, C9 1.472, H18 1.079
C9: C8 1.472, O10 1.186, F11 1.349
O10: C9 1.186
F11: C9 1.349

Double bonds: C2=O3, C7=C8, C9=O10

SMILES: CC(=O)O[C@@H](O)/C=C\C(=O)F